Conformers (computed, isolated molecules, atoms numbered as in the SMILES, hydrogens last, ±0.004 eV)

CN([C@@H]1CCO[C@H]1S)[C@H]1CC[C@H]2CCCN[C@@H]21:

| conformer | shape | energy above the lowest (eV) |
| --- | --- | --- |
| 1 | C1-N2-C3-C4 -167°; O6-C7-S8-H27 85°; C1-N2-C9-C10 -44°; C11 on C12 equatorial; C9 on C17 equatorial | 0.000 |
| 2 | C1-N2-C3-C4 -79°; O6-C7-S8-H27 -59°; C1-N2-C9-C10 -68°; C11 on C12 equatorial; C9 on C17 equatorial | 0.104 |
| 3 | C1-N2-C3-C4 -42°; O6-C7-S8-H27 -176°; C1-N2-C9-C10 -45°; C11 on C12 equatorial; C9 on C17 equatorial | 0.123 |
| 4 | C1-N2-C3-C4 45°; O6-C7-S8-H27 81°; C1-N2-C9-C10 34°; C11 on C12 equatorial; C9 on C17 equatorial | 0.179 |
| 5 | C1-N2-C3-C4 -69°; O6-C7-S8-H27 -173°; C1-N2-C9-C10 145°; C11 on C12 equatorial; C9 on C17 equatorial | 0.242 |

CN([C@@H]1CCO[C@H]1S)[C@H]1CC[C@H]2CCCN[C@H]21:

| conformer | shape | energy above the lowest (eV) |
| --- | --- | --- |
| 1 | C1-N2-C3-C4 54°; O6-C7-S8-H27 -63°; C1-N2-C9-C10 55°; C11 on C12 axial; C9 on C17 equatorial | 0.000 |
| 2 | C1-N2-C3-C4 -55°; O6-C7-S8-H27 -61°; C1-N2-C9-C10 -28°; C11 on C12 axial; C9 on C17 equatorial | 0.100 |
| 3 | C1-N2-C3-C4 -164°; O6-C7-S8-H27 166°; C1-N2-C9-C10 44°; C11 on C12 axial; C9 on C17 equatorial | 0.194 |
| 4 | C1-N2-C3-C4 -34°; O6-C7-S8-H27 74°; C1-N2-C9-C10 45°; C11 on C12 axial; C9 on C17 equatorial | 0.217 |
| 5 | C1-N2-C3-C4 57°; O6-C7-S8-H27 173°; C1-N2-C9-C10 -29°; C11 on C12 axial; C9 on C17 equatorial | 0.223 |

CN([C@@H]1CCSC1)[C@@H](COc1ccc[nH]1)OC(F)(F)F:

| conformer | shape | energy above the lowest (eV) |
| --- | --- | --- |
| 1 | C1-N2-C3-C4 169°; C1-N2-C8-C9 -59°; N2-C8-C9-O10 -56°; C8-C9-O10-C11 -177°; C9-O10-C11-C12 -1° | 0.000 |
| 2 | C1-N2-C3-C4 158°; C1-N2-C8-C9 -60°; N2-C8-C9-O10 -160°; C8-C9-O10-C11 -176°; C9-O10-C11-C12 -6° | 0.045 |
| 3 | C1-N2-C3-C4 -66°; C1-N2-C8-C9 -48°; N2-C8-C9-O10 -60°; C8-C9-O10-C11 178°; C9-O10-C11-C12 -2° | 0.065 |
| 4 | C1-N2-C3-C4 -143°; C1-N2-C8-C9 172°; N2-C8-C9-O10 -58°; C8-C9-O10-C11 173°; C9-O10-C11-C12 1° | 0.083 |
| 5 | C1-N2-C3-C4 -86°; C1-N2-C8-C9 -66°; N2-C8-C9-O10 -153°; C8-C9-O10-C11 -171°; C9-O10-C11-C12 -6° | 0.100 |

CN([C@@H]1CCSC1)[C@@H]1C[C@@H]2CCCCN[C@@H]2S1:

| conformer | shape | energy above the lowest (eV) |
| --- | --- | --- |
| 1 | C1-N2-C3-C4 -83°; C1-N2-C8-C9 54° | 0.000 |
| 2 | C1-N2-C3-C4 119°; C1-N2-C8-C9 -168° | 0.035 |
| 3 | C1-N2-C3-C4 61°; C1-N2-C8-C9 60° | 0.047 |
| 4 | C1-N2-C3-C4 55°; C1-N2-C8-C9 46° | 0.087 |
| 5 | C1-N2-C3-C4 150°; C1-N2-C8-C9 46° | 0.119 |

CN([C@@H]1CCSC1)[C@@H]1Cc2nnc3ccncc3c2C1:

| conformer | shape | energy above the lowest (eV) |
| --- | --- | --- |
| 1 | C1-N2-C3-C4 61°; C1-N2-C8-C9 -58° | 0.000 |
| 2 | C1-N2-C3-C4 46°; C1-N2-C8-C9 -72° | 0.017 |
| 3 | C1-N2-C3-C4 -85°; C1-N2-C8-C9 59° | 0.034 |
| 4 | C1-N2-C3-C4 180°; C1-N2-C8-C9 57° | 0.042 |
| 5 | C1-N2-C3-C4 55°; C1-N2-C8-C9 48° | 0.057 |

CN([C@@H]1CCSC1)[C@H]1Cc2nnc3ccncc3c2C1:

| conformer | shape | energy above the lowest (eV) |
| --- | --- | --- |
| 1 | C1-N2-C3-C4 60°; C1-N2-C8-C9 -178° | 0.000 |
| 2 | C1-N2-C3-C4 49°; C1-N2-C8-C9 58° | 0.011 |
| 3 | C1-N2-C3-C4 72°; C1-N2-C8-C9 73° | 0.026 |
| 4 | C1-N2-C3-C4 45°; C1-N2-C8-C9 170° | 0.031 |
| 5 | C1-N2-C3-C4 -59°; C1-N2-C8-C9 -54° | 0.035 |